Calculated positions (Å), relaxed positions (Å), forces (eV/Å, ±0.009) and work on the way back, half of force times distance (eV), a distorted molecule. Atoms in the order of the SMILES, hydrogens last

**O=C(O)C[C@@H](c1ccccc1)C1CCC1**

31
positions, relaxed positions, forces, work
O -3.07 -0.93 0.71 -3.03 -0.99 0.75 4.01 -2.59 -0.40 0.15
C -2.08 -1.69 0.89 -2.11 -1.72 1.01 -2.59 0.81 3.61 0.24
O -2.24 -2.67 2.00 -2.16 -2.63 2.01 8.68 1.03 -5.23 0.34
C -0.59 -1.70 0.30 -0.80 -1.76 0.28 -7.90 -1.33 -3.12 0.90
C -0.42 -0.29 -0.41 -0.42 -0.40 -0.31 1.35 -4.79 4.25 0.48
C -0.18 0.56 0.72 -0.13 0.61 0.78 2.29 4.63 5.11 0.33
C 0.94 0.45 1.58 0.96 0.44 1.64 -1.83 2.95 0.39 -0.02
C 1.29 1.54 2.72 1.22 1.38 2.64 7.25 -13.38 -4.08 0.98
C 0.46 2.39 2.80 0.41 2.50 2.78 -9.88 11.84 1.66 0.88
C -0.79 2.67 1.96 -0.68 2.67 1.93 4.86 -4.41 0.90 0.25
C -1.06 1.77 1.02 -0.94 1.73 0.94 2.74 -3.06 -0.69 0.25
C 0.72 -0.63 -1.18 0.76 -0.55 -1.26 -0.02 4.53 -5.11 0.39
C 0.42 -1.30 -2.62 0.54 -1.33 -2.58 4.59 -2.51 4.82 0.41
C 1.24 -0.31 -3.22 1.43 -0.29 -3.28 7.48 2.31 1.59 0.69
C 1.12 0.88 -2.04 1.17 0.67 -2.10 8.28 -8.89 1.12 1.11
H -3.04 -2.64 2.29 -3.04 -2.55 2.40 -7.61 0.71 2.40 0.16
H 0.06 -2.15 0.95 -0.03 -2.14 0.94 1.72 -0.27 1.61 -0.09
H -0.92 -2.56 -0.48 -0.92 -2.49 -0.53 1.42 1.73 0.96 0.04
H -1.30 -0.09 -0.86 -1.27 -0.04 -0.88 -2.42 0.69 -1.86 0.00
H 1.58 -0.34 1.40 1.60 -0.42 1.54 1.47 -1.36 0.02 0.07
H 2.16 1.22 3.35 2.07 1.24 3.29 -0.94 0.99 -0.60 0.07
H 0.58 3.19 3.54 0.61 3.23 3.55 -0.01 -0.37 -0.11 -0.01
H -1.21 3.55 2.13 -1.32 3.53 2.04 -2.27 3.51 0.60 0.06
H -1.74 1.74 0.28 -1.80 1.85 0.29 -2.95 1.04 -1.73 0.14
H 1.58 -0.95 -0.66 1.63 -0.95 -0.73 0.62 -0.51 0.26 0.01
H 0.90 -2.32 -2.51 0.84 -2.37 -2.62 -1.34 0.79 -1.10 0.08
H -0.50 -1.16 -2.94 -0.50 -1.25 -2.91 -4.47 -0.37 -0.82 0.00
H 1.25 0.01 -4.19 1.14 0.04 -4.28 -1.14 0.84 -3.07 0.21
H 2.47 -0.61 -3.22 2.47 -0.61 -3.30 -3.08 0.41 0.43 -0.02
H 0.35 1.33 -2.34 0.30 1.31 -2.30 -5.59 4.60 -1.17 0.07
H 2.21 1.21 -1.75 1.99 1.29 -1.74 -2.71 0.41 -0.63 0.31

Sum of the work: 8.49 eV. Energy above the relaxed shape: 8.63 eV